A relaxed molecule: calculated positions (Å); atoms in the order of the SMILES, hydrogens last

Positions:
N1 0.840 -3.171 2.835
C2 0.516 -2.411 2.021
C3 0.135 -1.510 1.055
C4 -0.208 -0.728 0.200
C5 -0.588 0.249 -0.811
C6 0.222 1.526 -0.661
F7 -0.179 2.413 -1.640
H8 -0.426 -0.169 -1.804
H9 -1.649 0.481 -0.716
H10 1.285 1.333 -0.790
H11 0.051 1.989 0.309

Bonds of each atom but hydrogen, with their lengths:
N1: C2 1.160
C2: N1 1.160, C3 1.375
C3: C2 1.375, C4 1.208
C4: C3 1.208, C5 1.456
C5: C4 1.456, C6 1.520, H8 1.090, H9 1.090
C6: C5 1.520, F7 1.381, H10 1.088, H11 1.088
F7: C6 1.381

Triple bonds: N1#C2, C3#C4

SMILES: N#CC#CCCF